Enthalpies of isomers, calculated (gas phase, 298.15 K):

C8H8O4 (±2 kJ/mol)

isomer,relative enthalpy (kJ/mol)
O=C1OC[C@H](O)[C@@H]1c1ccco1,3.4
COC(=O)c1cc(C=O)c(C)o1,0.0

C11H10N4O4S2 (±1.3 kJ/mol)

isomer,relative enthalpy (kJ/mol)
O=C[C@H](C(=O)CO)C(=O)c1nnnn1C#C[C@@H]1CSCS1,9.9
O=C[C@H](C(=O)CO)C(=O)c1nnnn1C#C[C@H]1CSCS1,0.0

C17H25ClN4OS (±1.4 kJ/mol)

isomer,relative enthalpy (kJ/mol)
O=C(N[C@]1(Cl)CCCCS1)[C@@H]1CC[C@H]2CCCc3[nH]nnc3C[C@@H]21,18.5
O=C(N[C@]1(Cl)CCCCS1)[C@H]1CC[C@@H]2CCCc3[nH]nnc3C[C@H]21,12.5
O=C(N[C@]1(Cl)CCCCS1)[C@H]1CC[C@@H]2CCCc3[nH]nnc3C[C@@H]21,11.2
O=C(N[C@]1(Cl)CCCCS1)[C@@H]1CC[C@H]2CCCc3[nH]nnc3C[C@H]21,0.0

C5H3NO4 (±1.9 kJ/mol)

isomer,relative enthalpy (kJ/mol)
O=Cc1cc(C(=O)O)no1,100.0
O=Cc1cc(C(=O)O)on1,97.3
CC(=O)OC(=O)C(=O)C#N,36.1
O=Cc1coc(C(=O)O)n1,0.0

C10H10N2O3S (±1.1 kJ/mol)

isomer,relative enthalpy (kJ/mol)
C[S@](=O)[C@H](Nc1ccc(C#N)cc1)C(=O)O,14.7
C[S@](=O)[C@@H](Nc1ccc(C#N)cc1)C(=O)O,0.0

C19H29N3OS (±1.4 kJ/mol)

isomer,relative enthalpy (kJ/mol)
C(=N/[C@H]1CC[C@@H](NC[C@]23CCCC[C@H]2CCCS3)C1)/c1cnoc1,28.8
C(=N/[C@H]1CC[C@H](NC[C@@]23CCCC[C@@H]2CCCS3)C1)/c1cnoc1,27.2
C(=N/[C@H]1CC[C@H](NC[C@]23CCCC[C@H]2CCCS3)C1)/c1cnoc1,24.1
C(=N/[C@H]1CC[C@@H](NC[C@]23CCCC[C@@H]2CCCS3)C1)/c1cnoc1,0.0

C9H14O2S (±2 kJ/mol)

isomer,relative enthalpy (kJ/mol)
C=C(CO/C=C\C1CC1)[S@](C)=O,324.9
C=C(C)C(=C)CO/C=C/[S@](C)=O,276.3
C=C[C@H](S/C=C/CCO)[C@H]1CO1,270.8
C=C(/C=C/S(C)(=O)=O)C1CCC1,211.8
C=C(CO/C=C\SC)CC(C)=O,167.0
CC(C)CC(O)(O)c1cccs1,0.0

C7H8OS (±0.8 kJ/mol)

isomer,relative enthalpy (kJ/mol)
CS/C=C/c1ccco1,1.7
CS/C=C\c1ccco1,0.0